## Electron affinities of radicals (computed, isolated molecules, 298.15 K, machine-learned potential, ±0.5 kcal/mol)

radical,anion,electron affinity (kcal/mol)
C=CCC=C(C)C[O],C=CCC=C(C)C[O-],45.6